Isomers of C6H11ClN2O, calculated (gas phase, 298.15 K, ±0.2 kcal/mol)

isomer: enthalpy above the lowest of these (kcal/mol)
NC(=O)[C@@H]1CNCC[C@H]1Cl: 0.0
NC(=O)[C@@H]1CNCC[C@@H]1Cl: 1.7